Electron affinities of radicals, computed (gas phase, 298.15 K, ±0.5 kcal/mol)

radical: anion, electron affinity (kcal/mol)
CCOC1CC(N[O])N1: CCOC1CC(N[O-])N1, 17.2
CCOC1CC([N]O)N1: CCOC1CC([N-]O)N1, 17.6
CCOC1CC(NO)[N]1: CCOC1CC(NO)[N-]1, 42.3